Computed positions (Å), relaxed molecules. Atoms in no particular order

C1: at (-0.999, -1.080, 0.130)
H2: at (-2.182, 1.346, -0.142)
H3: at (0.956, 2.445, 1.473)
H4: at (0.353, -2.751, 0.273)
H5: at (2.276, -1.193, -0.498)
H6: at (1.176, -2.740, -2.007)
H7: at (0.225, 0.885, -1.378)
H8: at (-0.997, -3.028, -0.820)
C9: at (0.858, 0.424, -0.618)
H10: at (-0.318, 2.567, 2.691)
C11: at (-0.282, -2.278, -0.483)
H12: at (2.174, -0.461, -2.095)
H13: at (0.815, 1.215, 2.746)
H14: at (-2.065, 2.599, 1.089)
H15: at (0.663, -0.480, 1.309)
C16: at (0.628, -1.879, -1.633)
C17: at (0.247, 1.863, 2.080)
C18: at (-0.002, -0.014, 0.573)
H19: at (-1.591, -1.391, 0.990)
Cl20: at (-0.371, -1.345, -3.041)
H21: at (-0.889, 2.556, -0.231)
H22: at (1.589, 1.173, -0.307)
C23: at (1.584, -0.768, -1.233)
N24: at (-0.676, 1.068, 1.293)
H25: at (-1.685, -0.667, -0.610)
C26: at (-1.485, 1.934, 0.451)

Bonds of each atom but hydrogen, with their lengths:
C1: C11 1.525, C18 1.525, H19 1.089, H25 1.090
C9: H7 1.091, C18 1.533, H22 1.092, C23 1.525
C11: C1 1.525, H4 1.095, H8 1.090, C16 1.520
C16: H6 1.087, C11 1.520, Cl20 1.807, C23 1.519
C17: H3 1.100, H10 1.090, H13 1.089, N24 1.450
C18: C1 1.525, C9 1.533, H15 1.096, N24 1.464
Cl20: C16 1.807
C23: H5 1.095, C9 1.525, H12 1.089, C16 1.519
N24: C17 1.450, C18 1.464, C26 1.454
C26: H2 1.088, H14 1.089, H21 1.099, N24 1.454

SMILES: CN(C)[C@H]1CC[C@@H](Cl)CC1

Atoms in the order of the SMILES: C26, N24, C17, C18, C1, C11, C16, Cl20, C23, C9


C1: at (-0.515, -0.368, -0.361)
H2: at (0.437, -2.293, -0.407)
H3: at (2.977, 1.514, -2.298)
O4: at (0.305, 2.662, -1.635)
C5: at (-0.743, -0.780, 2.383)
H6: at (0.227, -2.664, 2.031)
H7: at (-1.684, 1.148, 2.442)
C8: at (-1.104, 0.603, 0.447)
H9: at (-1.103, 0.561, -2.204)
H10: at (-1.459, 1.523, 0.005)
H11: at (-0.440, -1.086, -2.387)
C12: at (-1.224, 0.399, 1.814)
C13: at (-0.864, -0.997, 3.796)
C14: at (-0.142, -1.753, 1.582)
C15: at (1.017, 0.410, -2.108)
C16: at (1.210, 1.924, -1.905)
O17: at (2.469, 2.311, -2.075)
N18: at (-0.959, -1.173, 4.937)
C19: at (-0.356, -0.145, -1.848)
O20: at (1.980, -0.251, -2.425)
C21: at (-0.029, -1.541, 0.217)

Bonds of each atom but hydrogen, with their lengths:
C1: C8 1.394, C19 1.512, C21 1.395
O4: C16 1.199
C5: C12 1.395, C13 1.435, C14 1.396
C8: C1 1.394, H10 1.081, C12 1.387
C12: C5 1.395, H7 1.080, C8 1.387
C13: C5 1.435, N18 1.158
C14: C5 1.396, H6 1.081, C21 1.386
C15: C16 1.540, C19 1.504, O20 1.210
C16: O4 1.199, C15 1.540, O17 1.328
O17: H3 0.971, C16 1.328
N18: C13 1.158
C19: C1 1.512, H9 1.088, H11 1.088, C15 1.504
O20: C15 1.210
C21: C1 1.395, H2 1.083, C14 1.386

Double bonds: O4=C16, C15=O20
Triple bond: C13#N18
Aromatic bonds: C1:C8, C1:C21, C5:C12, C5:C14, C8:C12, C14:C21

SMILES: N#Cc1ccc(CC(=O)C(=O)O)cc1

Atoms in the order of the SMILES: N18, C13, C5, C14, C21, C1, C19, C15, O20, C16, O4, O17, C8, C12


C1: at (-1.022, 0.135, -1.699)
O2: at (1.207, 0.105, 0.852)
H3: at (0.205, -1.547, -0.993)
H4: at (1.021, 0.915, -1.562)
H5: at (-0.784, 0.674, 0.872)
F6: at (2.374, -0.567, 2.536)
Br7: at (-0.269, 2.953, -1.019)
H8: at (-2.021, 0.522, -1.513)
H9: at (-1.380, -1.520, -0.180)
C10: at (-0.604, -0.914, -0.637)
C11: at (0.051, 1.055, -1.096)
F12: at (0.410, 0.224, 2.927)
C13: at (-0.045, 0.256, 0.191)
C14: at (1.149, -0.473, 2.059)
H15: at (-0.914, -0.121, -2.748)
F16: at (0.618, -1.702, 2.008)

Bonds of each atom but hydrogen, with their lengths:
C1: H8 1.087, C10 1.550, C11 1.537, H15 1.085
O2: C13 1.424, C14 1.340
F6: C14 1.318
Br7: C11 1.926
C10: C1 1.550, H3 1.087, H9 1.085, C13 1.538
C11: C1 1.537, H4 1.085, Br7 1.926, C13 1.518
F12: C14 1.336
C13: O2 1.424, H5 1.088, C10 1.538, C11 1.518
C14: O2 1.340, F6 1.318, F12 1.336, F16 1.340
F16: C14 1.340

SMILES: FC(F)(F)O[C@@H]1CC[C@H]1Br

Atoms in the order of the SMILES: F16, C14, F6, F12, O2, C13, C10, C1, C11, Br7


H1: at (0.277, -1.230, -0.139)
H2: at (-1.441, -0.518, -3.383)
C3: at (-0.069, 0.662, 0.808)
C4: at (-0.571, 1.950, 0.627)
H5: at (-0.223, -1.834, 1.995)
C6: at (1.656, -0.675, 2.212)
H7: at (-1.537, 1.748, -2.613)
Br8: at (1.663, -2.383, -2.135)
C9: at (0.478, 0.264, 2.128)
H10: at (2.395, -0.484, 2.976)
C11: at (-0.602, 0.157, -1.510)
H12: at (2.048, -1.044, 1.276)
C13: at (-0.652, -0.736, -2.672)
H14: at (0.114, -1.271, 3.695)
C15: at (-1.123, 1.448, -1.660)
H16: at (-0.557, 2.648, 1.455)
H17: at (-1.496, 3.337, -0.723)
C18: at (-0.093, -0.224, -0.269)
C19: at (0.301, -1.144, 2.640)
H20: at (-0.043, -2.302, -3.947)
H21: at (0.443, 1.044, 2.875)
C22: at (-1.099, 2.340, -0.599)
C23: at (0.133, -1.753, -3.037)

Bonds of each atom but hydrogen, with their lengths:
C3: C4 1.394, C9 1.483, C18 1.395
C4: C3 1.394, H16 1.083, C22 1.391
C6: C9 1.509, H10 1.080, H12 1.080, C19 1.496
Br8: C23 1.885
C9: C3 1.483, C6 1.509, C19 1.509, H21 1.081
C11: C13 1.466, C15 1.400, C18 1.394
C13: H2 1.084, C11 1.466, C23 1.336
C15: H7 1.081, C11 1.400, C22 1.386
C18: H1 1.080, C3 1.395, C11 1.394
C19: H5 1.080, C6 1.496, C9 1.509, H14 1.079
C22: C4 1.391, C15 1.386, H17 1.080
C23: Br8 1.885, C13 1.336, H20 1.077

Double bond: C13=C23
Aromatic bonds: C3:C4, C3:C18, C4:C22, C11:C15, C11:C18, C15:C22

SMILES: Br/C=C\c1cccc(C2CC2)c1

Atoms in the order of the SMILES: Br8, C23, C13, C11, C15, C22, C4, C3, C9, C6, C19, C18


H1: at (0.132, 0.741, 3.008)
H2: at (-3.407, -0.905, -3.087)
H3: at (1.964, -0.195, 0.774)
C4: at (-2.032, 0.207, -1.865)
H5: at (0.043, -1.514, 3.785)
H6: at (1.504, -3.208, 2.738)
H7: at (-2.802, 0.566, -3.838)
C8: at (0.525, -1.311, 2.836)
O9: at (-0.083, -3.231, 1.505)
C10: at (-1.917, 1.311, -1.021)
C11: at (-0.053, -0.721, -0.823)
H12: at (-0.820, 2.264, 0.561)
C13: at (1.004, -2.506, 2.073)
C14: at (-1.085, -0.808, -1.752)
H15: at (3.428, 2.352, -1.407)
H16: at (0.681, -1.517, -0.763)
C17: at (-3.126, 0.128, -2.894)
C18: at (1.121, 0.424, 1.091)
C19: at (0.047, 0.381, 0.022)
H20: at (-0.614, -2.605, 1.006)
H21: at (1.720, -2.217, 1.300)
C22: at (2.763, 1.775, -0.784)
H23: at (-1.148, -1.674, -2.399)
H24: at (-4.013, 0.668, -2.565)
C25: at (0.567, -0.048, 2.406)
H26: at (2.419, 0.822, -1.153)
H27: at (2.732, 3.268, 0.711)
C28: at (-0.894, 1.399, -0.085)
C29: at (2.393, 2.294, 0.386)
O30: at (1.589, 1.747, 1.331)
H31: at (-2.642, 2.113, -1.095)

Bonds of each atom but hydrogen, with their lengths:
C4: C10 1.394, C14 1.393, C17 1.504
C8: H5 1.084, C13 1.497, C25 1.335
O9: C13 1.425, H20 0.961
C10: C4 1.394, C28 1.389, H31 1.084
C11: C14 1.391, H16 1.084, C19 1.392
C13: H6 1.089, C8 1.497, O9 1.425, H21 1.093
C14: C4 1.393, C11 1.391, H23 1.083
C17: H2 1.088, C4 1.504, H7 1.090, H24 1.089
C18: H3 1.093, C19 1.516, C25 1.503, O30 1.424
C19: C11 1.392, C18 1.516, C28 1.390
C22: H15 1.079, H26 1.078, C29 1.332
C25: H1 1.084, C8 1.335, C18 1.503
C28: C10 1.389, H12 1.082, C19 1.390
C29: C22 1.332, H27 1.081, O30 1.356
O30: C18 1.424, C29 1.356

Double bonds: C8=C25, C22=C29
Aromatic bonds: C4:C10, C4:C14, C10:C28, C11:C14, C11:C19, C19:C28

SMILES: C=CO[C@@H](/C=C\CO)c1ccc(C)cc1

Atoms in the order of the SMILES: C22, C29, O30, C18, C25, C8, C13, O9, C19, C28, C10, C4, C17, C14, C11


C1: at (1.992, 0.170, 0.099)
H2: at (-3.301, -2.680, 1.186)
C3: at (-2.024, -0.963, 1.391)
H4: at (0.482, 3.566, -0.851)
H5: at (2.138, 3.343, 0.784)
C6: at (-0.320, -0.694, -0.304)
C7: at (-0.773, -1.860, -0.917)
C8: at (-2.471, -2.128, 0.770)
N9: at (1.666, 2.502, 0.510)
H10: at (-0.611, 0.654, 1.338)
H11: at (-0.283, -2.211, -1.817)
C12: at (2.327, 1.299, 0.731)
C13: at (-1.842, -2.575, -0.384)
H14: at (-0.248, 1.613, -2.100)
C15: at (0.846, 0.092, -0.879)
H16: at (2.531, -0.737, 0.334)
H17: at (-2.510, -0.610, 2.289)
C18: at (0.819, 2.574, -0.589)
H19: at (-2.182, -3.480, -0.871)
C20: at (-0.958, -0.252, 0.856)
C21: at (0.430, 1.489, -1.267)
H22: at (3.121, 1.334, 1.463)
H23: at (1.173, -0.448, -1.775)

Bonds of each atom but hydrogen, with their lengths:
C1: C12 1.337, C15 1.509, H16 1.081
C3: C8 1.394, H17 1.080, C20 1.389
C6: C7 1.393, C15 1.519, C20 1.396
C7: C6 1.393, H11 1.083, C13 1.392
C8: H2 1.080, C3 1.394, C13 1.388
N9: H5 1.003, C12 1.390, C18 1.389
C12: C1 1.337, N9 1.390, H22 1.081
C13: C7 1.392, C8 1.388, H19 1.082
C15: C1 1.509, C6 1.519, C21 1.508, H23 1.096
C18: H4 1.080, N9 1.389, C21 1.337
C20: C3 1.389, C6 1.396, H10 1.083
C21: H14 1.081, C15 1.508, C18 1.337

Double bonds: C1=C12, C18=C21
Aromatic bonds: C3:C8, C3:C20, C6:C7, C6:C20, C7:C13, C8:C13

SMILES: C1=CC(c2ccccc2)C=CN1

Atoms in the order of the SMILES: C18, C21, C15, C6, C20, C3, C8, C13, C7, C1, C12, N9